# Geometry and vibrations (calculated, isolated molecules, Å, at the energy minimum)

## CCC#CC=O, C5H6O

12
C5H6O
C 1.32 0.67 0.46
C -1.59 -0.72 -0.95
H -1.77 0.28 -1.33
C 2.58 1.38 0.49
H -0.91 -1.23 -1.64
H -1.69 -0.17 1.14
H -0.83 -1.67 0.84
O 3.08 1.90 -0.48
C 0.27 0.06 0.48
C -0.99 -0.66 0.45
H -2.54 -1.26 -0.93
H 3.06 1.42 1.47

Frequencies (harmonic, cm-1): 10, 89, 149, 223, 240, 380, 459, 586, 784, 793, 977, 998, 1096, 1110, 1163, 1296, 1359, 1420, 1421, 1480, 1506, 1514, 1723, 2283, 2986, 3051, 3055, 3088, 3137, 3140
Zero-point energy: 59.3 kcal/mol
Entropy at 298.15 K (vibrations below 60 cm^-1 counted as 60): 351.1 J/(mol K)
Rotational constants (GHz): 13.390, 1.407, 1.293

## CCC#CCCCO, C7H12O

20
C7H12O
H 1.45 0.91 2.84
C 1.86 -1.05 2.03
C -0.87 1.49 -1.11
H 0.88 -1.47 2.24
H -0.31 1.66 -2.04
C 0.09 1.17 -0.05
H 2.77 0.89 1.69
H -2.12 -1.58 -2.15
H -2.51 0.26 -0.45
H -2.58 0.75 -2.14
H 2.23 -1.49 1.11
H -1.36 2.43 -0.87
C 0.86 0.88 0.83
H 2.54 -1.32 2.84
H -0.11 -1.06 -0.27
C -1.92 0.40 -1.35
C 1.78 0.47 1.90
C -1.33 -0.94 -1.77
O -0.73 -1.65 -0.70
H -0.61 -0.78 -2.58

Frequencies (harmonic, cm-1): 21, 58, 71, 164, 167, 226, 277, 324, 374, 401, 437, 487, 556, 687, 788, 840, 875, 935, 964, 1030, 1093, 1102, 1114, 1115, 1165, 1205, 1236, 1291, 1296, 1359, 1371, 1383, 1395, 1418, 1450, 1479, 1485, 1490, 1507, 1516, 1519, 2305, 2989, 3037, 3042, 3046, 3050, 3080, 3085, 3096, 3098, 3128, 3130, 3784
Zero-point energy: 110.9 kcal/mol
Entropy at 298.15 K (vibrations below 60 cm^-1 counted as 60): 408.9 J/(mol K)
Rotational constants (GHz): 3.188, 1.141, 0.877

## CCC#CCOC, C6H10O

17
C6H10O
C 1.31 1.15 -1.53
H 0.93 2.52 0.10
H 1.09 3.30 -1.47
H -0.99 -1.31 2.69
C 0.78 -0.05 -0.88
H -0.31 -3.03 -0.35
O -1.57 -1.98 0.81
C 0.32 -1.02 -0.33
C -1.61 -1.01 1.84
H -2.65 -0.93 2.16
C 0.70 2.42 -0.95
H 0.40 -2.49 1.17
H -0.38 2.41 -1.06
C -0.25 -2.19 0.34
H -1.27 -0.04 1.48
H 2.39 1.17 -1.41
H 1.11 1.09 -2.60

Frequencies (harmonic, cm-1): 9, 64, 117, 165, 198, 243, 283, 356, 387, 467, 579, 751, 790, 942, 976, 1030, 1092, 1114, 1145, 1167, 1188, 1224, 1297, 1318, 1360, 1394, 1416, 1477, 1491, 1493, 1499, 1505, 1514, 1519, 2308, 2998, 3000, 3048, 3049, 3064, 3084, 3107, 3129, 3134, 3145
Zero-point energy: 92.4 kcal/mol
Entropy at 298.15 K (vibrations below 60 cm^-1 counted as 60): 387.0 J/(mol K)
Rotational constants (GHz): 5.466, 1.165, 1.002